# Deprotonation enthalpies, computed (gas phase, 298.15 K, from a machine-learned potential, ±0.02 eV)

## CCc1ccc(C(=O)O)c(C=O)c1

ion formed	atom	deprotonation enthalpy (eV)
CCc1ccc(C(=O)[O-])c(C=O)c1	O	14.409

## CCc1ccc(C(=O)OC)cc1S

ion formed	atom	deprotonation enthalpy (eV)
CCc1ccc(C(=O)OC)cc1[S-]	S	14.478